# Bond strengths, calculated (gas phase, 298.15 K, from a machine-learned potential, ±0.4 kcal/mol)

## NCC1(N)CCOCO1

| bond | radicals formed | bond dissociation enthalpy (kcal/mol) |
| --- | --- | --- |
| C-C | [CH2]N + N[C]1CCOCO1 | 79.3 |
| C-N | [NH2] + [CH2]C1(N)CCOCO1 | 88.0 |
| C-N | NC[C]1CCOCO1 + [NH2] | 89.3 |
| C-H | N[CH]C1(N)CCOCO1 + [H] | 92.7 |
| C-H | NCC1(N)CCO[CH]O1 + [H] | 95.8 |
| C-H | NCC1(N)C[CH]OCO1 + [H] | 96.4 |
| N-H | [NH]CC1(N)CCOCO1 + [H] | 100.4 |
| C-H | NCC1(N)[CH]COCO1 + [H] | 102.4 |
| N-H | [NH]C1(CN)CCOCO1 + [H] | 103.7 |

## N=CC=CCO

| bond | radicals formed | bond dissociation enthalpy (kcal/mol) |
| --- | --- | --- |
| C-H | N=CC=C[CH]O + [H] | 66.7 |
| C-O | [CH2]C=CC=N + [OH] | 75.3 |
| N-H | [N]=CC=CCO + [H] | 91.1 |
| C-H | N=[C]C=CCO + [H] | 96.2 |
| C-C | [CH]=CC=N + [CH2]O | 98.3 |
| C-C | [CH]=N + [CH]=CCO | 103.6 |
| O-H | N=CC=CC[O] + [H] | 105.8 |
| C-H | N=C[C]=CCO + [H] | 107.4 |
| C-H | N=CC=[C]CO + [H] | 107.5 |

## C=CN(C)CS

| bond | radicals formed | bond dissociation enthalpy (kcal/mol) |
| --- | --- | --- |
| C-N | C=C[N]C + [CH2]S | 65.7 |
| C-S | [CH2]N(C)C=C + [SH] | 67.0 |
| C-N | C=C[N]CS + [CH3] | 71.8 |
| S-H | C=CN(C)C[S] + [H] | 87.9 |
| C-H | C=CN(C)[CH]S + [H] | 89.7 |
| C-H | [CH2]N(C=C)CS + [H] | 93.1 |
| C-N | [CH]=C + C[N]CS | 97.2 |
| C-H | C=[C]N(C)CS + [H] | 107.5 |
| C-H | [CH]=CN(C)CS + [H] | 112.4 |

## C#CCCC(=O)N=C

| bond | radicals formed | bond dissociation enthalpy (kcal/mol) |
| --- | --- | --- |
| C-C | C#CC[CH2] + C=N[C]=O | 71.0 |
| C-C | C#C[CH2] + [CH2]C(=O)N=C | 73.4 |
| C-N | C#CCC[C]=O + C=[N] | 73.8 |
| C-H | C#C[CH]CC(=O)N=C + [H] | 89.2 |
| C-H | C#CC[CH]C(=O)N=C + [H] | 93.4 |
| C-H | [CH]=NC(=O)CCC#C + [H] | 97.8 |
| C-C | [C]#C + [CH2]CC(=O)N=C | 124.6 |
| C-H | [C]#CCCC(=O)N=C + [H] | 133.2 |